Computed bond dissociation enthalpies (gas phase, 298.15 K, ±0.019 eV)

C#CCN=[N+]=[N-]:

bond,radicals formed,bond dissociation enthalpy (eV)
C-H,[C]#CCN=[N+]=[N-] + [H] (hydrogen atom),5.798
C-C,[C]#C + [CH2]N=[N+]=[N-],4.935
C-H,C#C[CH]N=[N+]=[N-] + [H] (hydrogen atom),3.511
C-N,C#C[CH2] + [N]=[N+]=[N-],2.524

C=C(C)CN=[N+]=[N-]:

bond,radicals formed,bond dissociation enthalpy (eV)
C-H,[CH]=C(C)CN=[N+]=[N-] + [H] (hydrogen atom),4.871
C-C,C=[C]CN=[N+]=[N-] + [CH3] (methyl radical),4.372
C-C,C=[C]C + [CH2]N=[N+]=[N-],3.925
C-H,[CH2]C(=C)CN=[N+]=[N-] + [H] (hydrogen atom),3.881
C-H,C=C(C)[CH]N=[N+]=[N-] + [H] (hydrogen atom),3.522
C-N,[CH2]C(=C)C + [N]=[N+]=[N-],2.572

C=CCCN=[N+]=[N-]:

bond,radicals formed,bond dissociation enthalpy (eV)
C-H,[CH]=CCCN=[N+]=[N-] + [H] (hydrogen atom),4.821
C-H,C=[C]CCN=[N+]=[N-] + [H] (hydrogen atom),4.686
C-C,[CH]=C (vinyl radical) + [CH2]CN=[N+]=[N-],4.394
C-H,C=CC[CH]N=[N+]=[N-] + [H] (hydrogen atom),3.922
C-H,C=C[CH]CN=[N+]=[N-] + [H] (hydrogen atom),3.739
C-N,[CH2]CC=C + [N]=[N+]=[N-],3.150
C-C,[CH2]C=C (allyl radical) + [CH2]N=[N+]=[N-],2.901

CC#CCN=[N+]=[N-]:

bond,radicals formed,bond dissociation enthalpy (eV)
C-C,[CH3] (methyl radical) + [C]#CCN=[N+]=[N-],5.495
C-C,[C]#CC + [CH2]N=[N+]=[N-],4.943
C-H,[CH2]C#CCN=[N+]=[N-] + [H] (hydrogen atom),3.970
C-H,CC#C[CH]N=[N+]=[N-] + [H] (hydrogen atom),3.504
C-N,[CH2]C#CC + [N]=[N+]=[N-],2.547